Heats of reaction (computed, isolated molecules, 298.15 K, machine-learned potential, ±1 kcal/mol):

reaction: ΔH (kcal/mol), ΔG (kcal/mol)
c1ccc(SCC2CN2)cc1 + OO (hydrogen peroxide) → O=S(CC1CN1)c1ccccc1 + O (water): -50.7, -49.3
c1ccc(SCC2CN2)cc1 + ClCl (chlorine) → ClC(Sc1ccccc1)C1CN1 + Cl (hydrogen chloride): -28.2, -27.4
c1ccc(Sc2ccc3nncnc3c2)cc1 + OO (hydrogen peroxide) → O=S(c1ccccc1)c1ccc2nncnc2c1 + O (water): -46.0, -44.4
c1ccc(Sc2ccc3nncnc3c2)cc1 + O[N+](=O)[O-] (nitric acid) → O=[N+]([O-])c1c(Sc2ccccc2)ccc2nncnc12 + O (water): -20.6, -19.2
c1ccc2c(CC3CCCOC3)nccc2c1 + ClCl (chlorine) → ClC1CCC(Cc2nccc3ccccc23)CO1 + Cl (hydrogen chloride): -34.3, -33.5
c1ccc2c(CC3CCCOC3)nccc2c1 + ClCl (chlorine) → ClC1OCCCC1Cc1nccc2ccccc12 + Cl (hydrogen chloride): -34.7, -33.5
c1ccc2c(CCC3CCCCSCC3)cnnc2c1 + ClCl (chlorine) → Clc1ccc2nncc(CCC3CCCCSCC3)c2c1 + Cl (hydrogen chloride): -30.2, -29.6
c1ccc2c(CCC3CCCCSCC3)cnnc2c1 + ClCl (chlorine) → Clc1cccc2c(CCC3CCCCSCC3)cnnc12 + Cl (hydrogen chloride): -28.2, -27.5